Conformers, calculated (isolated molecules, atoms numbered as in the SMILES, hydrogens last, ±0.4 kJ/mol)

c1ccc(CNC2OCCCO2)cc1

| conformer | shape | ΔE (kJ/mol) |
| --- | --- | --- |
| 1 | C3-C4-C5-N6 -121°; C4-C5-N6-C7 65°; C5-N6-C7-O8 57°; N6 on C7 equatorial | 0.0 |
| 2 | C3-C4-C5-N6 -44°; C4-C5-N6-C7 174°; C5-N6-C7-O8 60°; N6 on C7 equatorial | 1.8 |
| 3 | C3-C4-C5-N6 -77°; C4-C5-N6-C7 -56°; C5-N6-C7-O8 174°; N6 on C7 equatorial | 8.2 |
| 4 | C3-C4-C5-N6 -32°; C4-C5-N6-C7 -91°; C5-N6-C7-O8 59°; N6 on C7 equatorial | 9.7 |
| 5 | C3-C4-C5-N6 -78°; C4-C5-N6-C7 -63°; C5-N6-C7-O8 167° | 20.1 |

C=C[C@H](S/C=C/CCO)c1ccc(OC)cc1

| conformer | shape | ΔE (kJ/mol) |
| --- | --- | --- |
| 1 | C1-C2-C3-S4 -113°; C2-C3-S4-C5 58°; C3-S4-C5-C6 -140°; C5-C6-C7-C8 -19°; C6-C7-C8-O9 -62° | 0.0 |
| 2 | C1-C2-C3-S4 11°; C2-C3-S4-C5 -164°; C3-S4-C5-C6 -109°; C5-C6-C7-C8 -111°; C6-C7-C8-O9 56° | 4.9 |
| 3 | C1-C2-C3-S4 -109°; C2-C3-S4-C5 -172°; C3-S4-C5-C6 -132°; C5-C6-C7-C8 -123°; C6-C7-C8-O9 -61° | 5.9 |
| 4 | C1-C2-C3-S4 -115°; C2-C3-S4-C5 60°; C3-S4-C5-C6 -173°; C5-C6-C7-C8 -123°; C6-C7-C8-O9 -64° | 6.7 |
| 5 | C1-C2-C3-S4 -108°; C2-C3-S4-C5 -172°; C3-S4-C5-C6 -132°; C5-C6-C7-C8 -3°; C6-C7-C8-O9 -178° | 6.9 |

C=C[C@H](S/C=C\CCO)c1ccc(OC)cc1

| conformer | shape | ΔE (kJ/mol) |
| --- | --- | --- |
| 1 | C1-C2-C3-S4 -109°; C2-C3-S4-C5 -173°; C3-S4-C5-C6 141°; C5-C6-C7-C8 -119°; C6-C7-C8-O9 66° | 0.0 |
| 2 | C1-C2-C3-S4 -116°; C2-C3-S4-C5 60°; C3-S4-C5-C6 -165°; C5-C6-C7-C8 -100°; C6-C7-C8-O9 65° | 5.9 |
| 3 | C1-C2-C3-S4 -115°; C2-C3-S4-C5 62°; C3-S4-C5-C6 159°; C5-C6-C7-C8 81°; C6-C7-C8-O9 59° | 7.1 |
| 4 | C1-C2-C3-S4 8°; C2-C3-S4-C5 -180°; C3-S4-C5-C6 -154°; C5-C6-C7-C8 -98°; C6-C7-C8-O9 63° | 7.4 |
| 5 | C1-C2-C3-S4 -12°; C2-C3-S4-C5 -67°; C3-S4-C5-C6 -120°; C5-C6-C7-C8 92°; C6-C7-C8-O9 60° | 8.1 |

CC(C)CC(=O)OCC1CC1

| conformer | shape | ΔE (kJ/mol) |
| --- | --- | --- |
| 1 | C1-C2-C4-C5 56°; C2-C4-C5-O6 -116°; C4-C5-O7-C8 -176°; C5-O7-C8-C9 94°; O7-C8-C9-C10 -153° | 0.0 |
| 2 | C1-C2-C4-C5 -172°; C2-C4-C5-O6 23°; C4-C5-O7-C8 -180°; C5-O7-C8-C9 -95°; O7-C8-C9-C10 154° | 0.1 |
| 3 | C1-C2-C4-C5 63°; C2-C4-C5-O6 60°; C4-C5-O7-C8 177°; C5-O7-C8-C9 -77°; O7-C8-C9-C10 -76° | 0.3 |
| 4 | C1-C2-C4-C5 -67°; C2-C4-C5-O6 -23°; C4-C5-O7-C8 174°; C5-O7-C8-C9 -93°; O7-C8-C9-C10 155° | 0.4 |
| 5 | C1-C2-C4-C5 68°; C2-C4-C5-O6 24°; C4-C5-O7-C8 -176°; C5-O7-C8-C9 78°; O7-C8-C9-C10 76° | 0.7 |

COC(=O)c1nc(NC(C)(C)C)c2cccnc2n1

| conformer | shape | ΔE (kJ/mol) |
| --- | --- | --- |
| 1 | C1-O2-C3-O4 1°; O2-C3-C5-N6 -164°; N6-C7-N8-C9 0°; C7-N8-C9-C10 -61° | 0.0 |
| 2 | C1-O2-C3-O4 0°; O2-C3-C5-N6 -179°; N6-C7-N8-C9 -2°; C7-N8-C9-C10 -61° | 0.1 |
| 3 | C1-O2-C3-O4 0°; O2-C3-C5-N6 -22°; N6-C7-N8-C9 -1°; C7-N8-C9-C10 -62° | 4.1 |
| 4 | C1-O2-C3-O4 0°; O2-C3-C5-N6 -1°; N6-C7-N8-C9 -1°; C7-N8-C9-C10 -180° | 4.3 |

CP(C)CC(=O)S

| conformer | shape | ΔE (kJ/mol) |
| --- | --- | --- |
| 1 | C1-P2-C4-C5 -45°; P2-C4-C5-O6 -75°; C4-C5-S7-H16 -177° | 0.0 |
| 2 | C1-P2-C4-C5 71°; P2-C4-C5-O6 -89°; C4-C5-S7-H16 -177° | 3.9 |
| 3 | C1-P2-C4-C5 -165°; P2-C4-C5-O6 117°; C4-C5-S7-H16 5° | 5.4 |
| 4 | C1-P2-C4-C5 -48°; P2-C4-C5-O6 -79°; C4-C5-S7-H16 1° | 6.0 |
| 5 | C1-P2-C4-C5 -175°; P2-C4-C5-O6 -76°; C4-C5-S7-H16 -177° | 7.2 |